Bonds broken and formed (computed, isolated molecules, 298.15 K, bond dissociation enthalpies in kcal/mol, from a machine-learned potential, ±0.6 kcal/mol):

O=C(C=CCCO)CC1CC1 + hydrogen sulfide (S) -> OCCC=CS + O=CCC1CC1
Broken: C-C in O=C(C=CCCO)CC1CC1 96.4, S-H in hydrogen sulfide (S) 90.9
Formed: C-S in OCCC=CS 87.1, C-H in O=CCC1CC1 89.0
ΔH = 187.3 - 176.1 = 11.2 kcal/mol

O=C(C=CCCc1ccccc1)CCl + bromine (BrBr) -> O=C(C=CCCBr)CCl + bromobenzene (Brc1ccccc1)
Broken: C-C in O=C(C=CCCc1ccccc1)CCl 103.5, Br-Br in bromine (BrBr) 46.0
Formed: C-Br in O=C(C=CCCBr)CCl 70.8, C-Br in bromobenzene (Brc1ccccc1) 82.1
ΔH = 149.5 - 152.9 = -3.4 kcal/mol